Bond strengths of CC(=O)COC(=O)c1cccc([N+](=O)[O-])c1 (calculated, gas phase, 298.15 K, ±0.03 eV)

bond: radicals formed | bond dissociation enthalpy (eV)
C-N: CC(=O)COC(=O)c1c[c]ccc1 + O=[N+][O-] | 3.165
C-C: C[C]=O + [CH2]OC(=O)c1cccc([N+](=O)[O-])c1 | 3.541
C-O: [CH2]C(C)=O + [O]C(=O)c1cccc([N+](=O)[O-])c1 | 3.623
C-C: [CH3] + O=[C]COC(=O)c1cccc([N+](=O)[O-])c1 | 3.725
C-H: CC(=O)[CH]OC(=O)c1cccc([N+](=O)[O-])c1 + [H] | 3.912
C-H: [CH2]C(=O)COC(=O)c1cccc([N+](=O)[O-])c1 + [H] | 4.196
C-O: CC(=O)C[O] + O=[C]c1cccc([N+](=O)[O-])c1 | 4.359
C-C: CC(=O)CO[C]=O + O=[N+]([O-])c1c[c]ccc1 | 4.726
C-H: CC(=O)COC(=O)c1c[c]cc([N+](=O)[O-])c1 + [H] | 4.936
C-H: CC(=O)COC(=O)c1[c]ccc([N+](=O)[O-])c1 + [H] | 4.978
C-H: CC(=O)COC(=O)c1cc[c]c([N+](=O)[O-])c1 + [H] | 5.017
C-H: CC(=O)COC(=O)c1[c]c([N+](=O)[O-])ccc1 + [H] | 5.061